Reaction enthalpies from bond strengths, calculated (gas phase, 298.15 K, bond dissociation enthalpies in kJ/mol, from a machine-learned potential, ±2 kJ/mol)

[N-]=[N+]=CCC(=O)OCC1CC1 + water, O -> [N-]=[N+]=CCC(=O)OCO + cyclopropane, C1CC1: ΔH 34 kJ/mol
  broken: C-C in [N-]=[N+]=CCC(=O)OCC1CC1 415, O-H in water, O 496
  formed: C-O in [N-]=[N+]=CCC(=O)OCO 422, C-H in cyclopropane, C1CC1 455